## Calculated reaction enthalpies from bond strengths (isolated molecules, 298.15 K, bond dissociation enthalpies in kcal/mol, machine-learned potential, ±0.5 kcal/mol)

N#Cc1ccccc1S + F (hydrogen fluoride) -> Fc1ccccc1S + C#N (hydrogen cyanide); broken C-C in N#Cc1ccccc1S 134.4, F-H in F (hydrogen fluoride) 136.3; formed C-F in Fc1ccccc1S 126.5, C-H in C#N (hydrogen cyanide) 126.3; ΔH 270.7 - 252.8 = 17.9 kcal/mol

CN(C)c1ccncc1Br + [H][H] (hydrogen) -> CN(C)c1ccncc1 + Br (hydrogen bromide); broken C-Br in CN(C)c1ccncc1Br 77.6, H-H in [H][H] (hydrogen) 104.1; formed C-H in CN(C)c1ccncc1 112.0, Br-H in Br (hydrogen bromide) 87.2; ΔH 181.7 - 199.2 = -17.5 kcal/mol

CCC1CCC1C=O + Br (hydrogen bromide) -> CBr (bromomethane) + CC1CCC1C=O; broken C-C in CCC1CCC1C=O 89.3, Br-H in Br (hydrogen bromide) 87.2; formed C-Br in CBr (bromomethane) 70.2, C-H in CC1CCC1C=O 100.8; ΔH 176.5 - 171.0 = 5.5 kcal/mol

O=C1CCC(F)CC1Cc1ccccc1 + C (methane) -> Cc1ccccc1 (toluene) + CC1CC(F)CCC1=O; broken C-C in O=C1CCC(F)CC1Cc1ccccc1 103.5, C-H in C (methane) 104.7; formed C-C in Cc1ccccc1 (toluene) 103.0, C-H in CC1CC(F)CCC1=O 102.1; ΔH 208.2 - 205.1 = 3.1 kcal/mol